## Conformers of CC(=O)OC(=O)/C=C\[C@@H](O)[SiH3] (calculated, isolated molecules, atoms numbered as in the SMILES, hydrogens last, machine-learned potential, ±0.004 eV)

| conformer | shape | relative energy (eV) |
| --- | --- | --- |
| 1 | C1-C2-O4-C5 46°; C2-O4-C5-O6 11°; O4-C5-C7-C8 174°; C7-C8-C9-O10 -33°; C8-C9-O10-H18 55°; hydrogen bond O10-H···O6 1.79 Å | 0.000 |
| 2 | C1-C2-O4-C5 150°; C2-O4-C5-O6 -27°; O4-C5-C7-C8 174°; C7-C8-C9-O10 -34°; C8-C9-O10-H18 55°; hydrogen bond O10-H···O6 1.79 Å | 0.001 |
| 3 | C1-C2-O4-C5 -43°; C2-O4-C5-O6 -10°; O4-C5-C7-C8 176°; C7-C8-C9-O10 -34°; C8-C9-O10-H18 53°; hydrogen bond O10-H···O6 1.79 Å | 0.007 |
| 4 | C1-C2-O4-C5 176°; C2-O4-C5-O6 125°; O4-C5-C7-C8 -170°; C7-C8-C9-O10 160°; C8-C9-O10-H18 -179° | 0.036 |
| 5 | C1-C2-O4-C5 173°; C2-O4-C5-O6 139°; O4-C5-C7-C8 176°; C7-C8-C9-O10 -31°; C8-C9-O10-H18 55°; hydrogen bond O10-H···O6 1.81 Å | 0.037 |